# Heats of reaction (calculated, isolated molecules, 298.15 K, machine-learned potential, ±0.03 eV)

reaction	ΔH (eV)	ΔG (eV)	log10 K
O=CCCC(=O)C1CO1 + OO = O=C(O)CCC(=O)C1CO1 + O	-3.838	-3.780	63.9
O=CCCC(=O)C1CO1 + C = C=O + CCCC(=O)C1CO1	0.568	0.486	-8.2
O=CCCC(=O)C1CO1 + C#N = N#CC(O)CCC(=O)C1CO1	-0.603	-0.086	1.4
O=CCCC(=O)C1CO1 + O = O=C(CCC(O)O)C1CO1	-0.288	0.228	-3.8